# Calculated deprotonation enthalpies (gas phase, 298.15 K, ±0.5 kcal/mol)

## CC(=O)N1CCOC(CN)C1

ion formed: atom, deprotonation enthalpy (kcal/mol)
- [CH2-]C(=O)N1CCOC(CN)C1: C, 370.3
- CC(=O)N1CCOC(C[NH-])C1: N, 384.6

## CC(=O)N1CCOC(CO)C1

- CC(=O)N1CCOC(C[O-])C1: O, 362.5
- [CH2-]C(=O)N1CCOC(CO)C1: C, 368.7

## CC(=O)N1CCOC(Cc2ccccc2)C1

- [CH2-]C(=O)N1CCOC(Cc2ccccc2)C1: C, 371.2